Dissociation curves (computed, gas phase, molecules kept rigid in the shapes that they have in contact, zero with the same shapes far apart, from a machine-learned potential, ±0.004 eV)

C#CCN=C=O and chloroform (ClC(Cl)Cl), C···Cl

| distance (Å) | interaction energy (eV) |
| --- | --- |
| 3.13 | -0.155 |
| 3.33 | -0.215 |
| 3.53 | -0.229 |
| 3.73 | -0.221 |
| 3.93 | -0.203 |
| 4.23 | -0.171 |
| 4.53 | -0.140 |
| 5.03 | -0.095 |
| 5.53 | -0.061 |
| 6.53 | -0.022 |
| 7.53 | -0.008 |
| 9.53 | 0.000 |

N=CC1CC1 and fluoromethane (CF), N···C

| distance (Å) | interaction energy (eV) |
| --- | --- |
| 2.92 | -0.041 |
| 3.12 | -0.123 |
| 3.32 | -0.140 |
| 3.52 | -0.131 |
| 3.72 | -0.113 |
| 4.02 | -0.085 |
| 4.32 | -0.063 |
| 4.82 | -0.039 |
| 5.32 | -0.025 |
| 6.32 | -0.011 |
| 7.32 | -0.006 |
| 9.32 | -0.002 |

CN(C)CBr and methane (C), C···C

| distance (Å) | interaction energy (eV) |
| --- | --- |
| 3.27 | -0.020 |
| 3.47 | -0.053 |
| 3.67 | -0.060 |
| 3.87 | -0.056 |
| 4.07 | -0.049 |
| 4.37 | -0.036 |
| 4.67 | -0.026 |
| 5.17 | -0.014 |
| 5.67 | -0.008 |
| 6.67 | -0.003 |
| 7.67 | -0.001 |
| 9.67 | 0.000 |

O[C@@H]1CCO1 and acetonitrile (CC#N), H···N

| distance (Å) | interaction energy (eV) |
| --- | --- |
| 1.70 | -0.166 |
| 1.90 | -0.339 |
| 2.10 | -0.378 |
| 2.30 | -0.357 |
| 2.50 | -0.314 |
| 2.80 | -0.244 |
| 3.10 | -0.186 |
| 3.60 | -0.118 |
| 4.10 | -0.077 |
| 5.10 | -0.036 |
| 6.10 | -0.019 |
| 8.10 | -0.007 |

c1cnc[nH]1 and chloroform (ClC(Cl)Cl), N···H

| distance (Å) | interaction energy (eV) |
| --- | --- |
| 1.72 | -0.135 |
| 1.92 | -0.272 |
| 2.12 | -0.302 |
| 2.32 | -0.285 |
| 2.52 | -0.251 |
| 2.82 | -0.195 |
| 3.12 | -0.148 |
| 3.62 | -0.093 |
| 4.12 | -0.061 |
| 5.12 | -0.029 |
| 6.12 | -0.016 |
| 8.12 | -0.007 |

O=C1CC1 and acetic acid (CC(=O)O), O···H

| distance (Å) | interaction energy (eV) |
| --- | --- |
| 1.40 | -0.119 |
| 1.60 | -0.359 |
| 1.80 | -0.410 |
| 2.00 | -0.384 |
| 2.20 | -0.332 |
| 2.50 | -0.251 |
| 2.80 | -0.185 |
| 3.30 | -0.113 |
| 3.80 | -0.072 |
| 4.80 | -0.033 |
| 5.80 | -0.016 |
| 7.80 | -0.006 |